A relaxed molecule: calculated positions (Å); atoms in the order of the SMILES, hydrogens last

C=C/C=C(/C(=O)F)c1ccco1:

Double bonds: C1=C2, C3=C4, C5=O6
Aromatic bonds: C8:C9, C8:O12, C9:C10, C10:C11, C11:O12

C3=C4 E: C2 and C5 on opposite sides

atom x y z
C1 3.087 1.597 -0.207
C2 1.850 1.081 -0.277
C3 1.416 0.092 0.685
C4 0.219 -0.545 0.787
C5 0.051 -1.523 1.885
O6 -0.903 -2.176 2.148
F7 1.158 -1.646 2.651
C8 -0.942 -0.375 -0.073
C9 -2.185 -0.943 -0.085
C10 -2.886 -0.364 -1.184
C11 -2.028 0.511 -1.760
O12 -0.840 0.521 -1.101
H13 3.427 2.336 -0.916
H14 3.779 1.287 0.565
H15 1.172 1.401 -1.050
H16 2.158 -0.173 1.426
H17 -2.544 -1.681 0.607
H18 -3.892 -0.573 -1.499
H19 -2.098 1.172 -2.603